# Calculated tautomers (gas phase, 298.15 K, ±0.014 to 0.03 eV)

tautomer A: tautomer B | ΔH (A to B) (eV) | ΔG (A to B) (eV)
CC(=O)NC1CCCCC1C(=O)O: CC(O)=NC1CCCCC1C(=O)O | 0.508 | 0.519
CC(=O)NC1CCCCC1C(=O)O: C=C(O)NC1CCCCC1C(=O)O | 1.132 | 1.145
CC(=O)NC1CCCCC1C(=O)O: CC(O)=NC1CCCCC1=C(O)O | 1.701 | 1.709
CC(=O)NC1CCCCC1C(=O)O: C=C(O)NC1CCCCC1=C(O)O | 2.094 | 2.150
N#Cc1cccc(NC(=O)CC(F)(F)F)c1: N#Cc1cccc(NC(O)=CC(F)(F)F)c1 | 0.880 | 0.882
N#Cc1cccc(NC(=O)CC(F)(F)F)c1: N#Cc1cccc(N=C(O)CC(F)(F)F)c1 | 0.461 | 0.469
CC(=O)OC([SiH3])CC(C)C: C=C(O)OC([SiH3])CC(C)C | 1.165 | 1.183
COc1ccc2nc(C(C)C)[nH]c2c1: COc1ccc2[nH]c(C(C)C)nc2c1 | -0.010 | -0.012
COc1ccc2nc(C(C)C)[nH]c2c1: COc1ccc2c(c1)NC(=C(C)C)N2 | 0.911 | 0.845
C=CCC(=O)OC(C)CC#N: C=CC=C(O)OC(C)CC#N | 0.900 | 0.906
O=C1CCC(S)N1: OC1=CCC(S)N1 | 1.075 | 1.083
O=C1CCC(S)N1: OC1=NC(S)CC1 | 0.479 | 0.482
ON=Cc1ccc(F)cc1: O=NCc1ccc(F)cc1 | 0.795 | 0.778
C=CC(O)C(=O)OCC=O: C=CC(O)=C(O)OC=CO | 1.199 | 1.182
C=CC(O)C(=O)OCC=O: C=CC(O)=C(O)OCC=O | 0.893 | 0.886
C=CC(O)C(=O)OCC=O: C=CC(O)C(=O)OC=CO | 0.358 | 0.340
C=CC(O)C(=O)OCC=O: C=CC(=O)C(O)OC=CO | 0.728 | 0.760
[N-]=[N+]=CC1CCCC(C(N)=O)C1: [N-]=[N+]=CC1CCCC(C(=N)O)C1 | 0.505 | 0.541
[N-]=[N+]=CC1CCCC(C(N)=O)C1: [N-]=[N+]=CC1CCCC(=C(N)O)C1 | 0.978 | 1.036
ON=C(Cl)CC(F)F: O=NC(Cl)CC(F)F | 0.797 | 0.774
C#CCC(=O)c1cccc(O)c1: C#CC=C(O)c1cccc(O)c1 | 0.115 | 0.124
C#CCC(=O)c1cccc(O)c1: C#CC=C(O)C1=CC=CC(=O)C1 | 0.798 | 0.780
C#CCC(=O)c1cccc(O)c1: C#CCC(=O)C1=CC=CC(=O)C1 | 0.767 | 0.729
CC(CC=O)C(=O)O: CC(C=CO)C(=O)O | 0.353 | 0.373
CC(CC=O)C(=O)O: CC(CC=O)=C(O)O | 0.971 | 0.986
CC(CC=O)C(=O)O: CC(C=CO)=C(O)O | 1.223 | 1.220